Calculated positions (Å) and forces (eV/Å, ±0.009), distorted molecules. Atoms in the order of the SMILES, hydrogens last

CO[C@](C)(O)CC1CC1

Energy above the relaxed shape: 9.351 eV

atom,x (Å),y (Å),z (Å),Fx (eV/Å),Fy (eV/Å),Fz (eV/Å)
C1,-1.831,-2.162,0.327,1.427,-1.924,4.172
O2,-0.592,-1.446,0.505,0.329,-1.893,0.457
C3,-0.656,0.040,0.701,-4.649,-9.336,-9.000
C4,-1.380,0.436,1.689,-8.409,-8.640,12.055
O5,-1.516,0.277,-0.363,0.595,3.172,-7.097
C6,0.589,0.387,0.564,12.424,4.589,-0.425
C7,1.534,-0.005,-0.897,-4.281,14.009,4.570
C8,1.289,1.127,-1.954,2.815,-2.786,4.999
C9,2.546,1.028,-1.087,2.702,-4.465,-5.326
H10,-2.550,-1.784,-0.291,-1.367,1.446,-1.849
H11,-2.266,-2.245,1.356,-0.215,0.313,-0.642
H12,-1.735,-3.264,0.122,0.984,1.227,-0.365
H13,-2.672,0.073,1.840,3.858,0.892,-1.409
H14,-1.092,-0.118,2.780,-0.081,1.390,-2.793
H15,-1.423,1.319,1.922,-0.148,9.572,1.899
H16,-1.022,0.327,-1.410,-1.594,-0.394,4.986
H17,1.289,0.035,1.465,-1.670,0.505,-1.855
H18,0.596,1.539,0.685,0.441,-1.455,-0.451
H19,1.535,-0.903,-0.803,0.774,-10.653,-0.495
H20,0.741,1.919,-1.682,-2.446,2.304,0.642
H21,1.334,0.734,-2.831,0.171,-1.404,-5.755
H22,3.460,0.506,-1.698,-2.064,1.220,1.095
H23,2.991,1.875,-0.762,0.402,2.314,2.589

C=CC(=O)CCC#N

Energy above the relaxed shape: 10.401 eV

atom,x (Å),y (Å),z (Å),Fx (eV/Å),Fy (eV/Å),Fz (eV/Å)
C1,-1.006,-0.738,2.241,2.004,0.962,-4.189
C2,-0.968,-1.448,0.964,-2.138,2.217,12.978
C3,-0.281,-1.063,-0.127,2.006,24.775,24.725
O4,-0.372,-1.680,-0.896,-0.694,-22.913,-32.139
C5,0.219,0.536,-0.177,-0.918,-7.830,-7.043
C6,0.684,0.603,-1.697,4.186,9.532,15.776
C7,1.206,1.995,-1.436,-8.519,-23.390,-1.465
N8,1.584,2.939,-1.534,9.032,23.025,-1.320
H9,-0.532,0.327,2.280,-1.022,-1.978,0.000
H10,-1.273,-1.130,3.202,-0.583,-0.372,-0.054
H11,-1.297,-2.418,1.153,-0.576,-1.696,-0.853
H12,-0.542,1.048,0.107,-4.708,3.621,1.360
H13,0.895,0.452,0.489,5.438,0.604,4.120
H14,0.104,0.554,-2.330,-10.924,-0.433,-10.674
H15,1.361,0.003,-1.832,7.417,-6.126,-1.222

NC[C@H]1C(=O)NC(=O)[C@H]1OC(F)(F)F

Energy above the relaxed shape: 4.554 eV

atom,x (Å),y (Å),z (Å),Fx (eV/Å),Fy (eV/Å),Fz (eV/Å)
N1,1.371,1.436,0.306,-3.289,2.391,-1.424
C2,1.605,0.029,0.285,-3.069,1.805,-7.670
C3,0.347,-0.831,0.668,0.925,1.942,-4.935
C4,0.083,-0.442,1.973,-1.950,-0.684,9.913
O5,0.655,-0.773,3.037,-0.803,1.083,-3.423
N6,-1.271,0.294,2.135,5.457,-3.422,-0.361
C7,-1.562,0.530,0.888,-4.102,2.547,-1.268
O8,-2.422,1.279,0.552,-2.106,2.498,-0.869
C9,-0.998,-0.292,-0.122,4.835,-4.703,-2.110
O10,-0.681,0.325,-1.407,0.878,1.953,3.178
C11,-0.606,-0.487,-2.429,-7.791,8.945,-3.109
F12,-0.271,0.289,-3.586,-1.108,-0.351,1.823
F13,0.143,-1.356,-2.471,8.229,-9.567,0.870
F14,-1.853,-0.959,-2.576,-0.811,-0.684,-1.153
H15,2.078,2.041,0.574,1.813,0.529,1.051
H16,0.931,1.992,-0.527,0.828,-2.466,1.832
H17,1.942,-0.128,-0.899,-0.879,-0.862,2.937
H18,2.383,-0.166,0.838,3.948,-1.412,3.173
H19,0.722,-1.811,0.428,-0.669,-0.732,0.597
H20,-1.563,0.834,2.921,0.059,0.291,0.240
H21,-1.535,-1.228,-0.383,-0.394,0.899,0.707

CO/C(CCO)=N/CCC#N

Energy above the relaxed shape: 0.255 eV

atom,x (Å),y (Å),z (Å),Fx (eV/Å),Fy (eV/Å),Fz (eV/Å)
C1,1.361,-2.556,0.159,0.028,-0.007,-0.029
O2,1.804,-1.200,0.134,0.001,-0.019,0.005
C3,0.934,-0.307,-0.380,-0.039,0.157,0.319
C4,1.498,1.080,-0.245,0.325,0.725,0.327
C5,1.262,1.771,1.131,-3.172,-5.312,-0.167
O6,-0.141,2.071,1.268,0.565,0.651,-0.133
N7,-0.170,-0.705,-0.861,0.024,0.025,-0.043
C8,-1.148,0.247,-1.337,-0.016,0.008,-0.029
C9,-2.510,-0.125,-0.743,-0.005,-0.041,-0.005
C10,-2.452,-0.085,0.717,-0.009,0.008,-0.014
N11,-2.342,-0.032,1.867,0.006,0.002,0.013
H12,2.173,-3.115,0.613,0.002,0.005,0.007
H13,1.165,-2.913,-0.849,-0.004,0.002,0.007
H14,0.452,-2.648,0.748,-0.015,0.006,0.005
H15,1.103,1.737,-1.017,0.010,-0.033,-0.052
H16,2.577,1.004,-0.380,0.025,-0.055,-0.129
H17,1.526,1.011,1.913,0.140,0.890,-0.462
H18,1.804,2.609,1.220,1.792,3.058,0.305
H19,-0.634,1.358,1.685,0.320,-0.097,0.028
H20,-1.230,0.164,-2.423,0.004,-0.002,0.025
H21,-0.923,1.283,-1.079,0.011,0.004,0.012
H22,-3.283,0.561,-1.085,0.001,0.000,0.002
H23,-2.780,-1.136,-1.045,0.009,0.025,0.009

COc1ccc(/C=C/C=N\B(O)O)cc1

Energy above the relaxed shape: 8.601 eV

atom,x (Å),y (Å),z (Å),Fx (eV/Å),Fy (eV/Å),Fz (eV/Å)
C1,1.130,-4.833,-0.767,-2.446,-3.905,4.251
O2,1.683,-4.132,0.604,-3.219,-1.909,-3.941
C3,0.884,-3.021,0.709,4.109,3.994,0.442
C4,0.580,-2.132,-0.336,-3.885,-7.024,-6.719
C5,0.254,-0.891,-0.274,-1.092,4.369,0.486
C6,0.542,-0.211,0.891,-4.661,4.162,-6.287
C7,0.090,1.160,0.861,8.784,-5.919,13.108
C8,-0.388,2.010,0.188,-2.215,8.394,-1.423
C9,-0.582,3.385,0.546,3.752,-1.380,7.387
N10,-1.154,4.223,-0.057,-3.079,5.296,-5.010
B11,-1.628,4.295,-1.407,-4.522,-0.598,1.001
O12,-3.077,4.325,-1.637,2.185,0.202,0.659
O13,-0.900,4.271,-2.496,1.481,-0.673,-2.488
C14,1.001,-0.865,1.869,4.066,0.842,7.724
C15,1.342,-2.141,1.732,1.573,-7.756,2.565
H16,1.213,-6.014,-0.594,1.376,2.665,-0.641
H17,1.452,-4.381,-1.666,0.761,0.324,-0.446
H18,-0.042,-4.965,-0.740,1.964,1.598,0.102
H19,0.007,-2.522,-1.440,2.212,0.217,2.930
H20,-0.307,-0.316,-1.010,0.510,-0.607,-0.363
H21,0.642,1.648,2.011,-1.750,-0.960,-2.980
H22,-0.836,1.816,-0.611,-3.545,-1.701,-7.166
H23,-0.204,3.826,1.655,-0.387,-2.049,-2.259
H24,-3.541,4.509,-0.816,0.066,-0.162,-0.115
H25,-1.349,3.977,-3.321,0.321,0.790,1.270
H26,1.394,-0.255,2.757,-0.772,-1.122,-1.009
H27,2.009,-2.905,2.449,-1.589,2.910,-1.077

C=C[C@H](CCO)OC(=O)CC(C)(C)C

Energy above the relaxed shape: 8.107 eV

atom,x (Å),y (Å),z (Å),Fx (eV/Å),Fy (eV/Å),Fz (eV/Å)
C1,-2.041,1.392,2.607,-4.664,-0.332,4.126
C2,-2.295,0.962,1.415,-0.267,0.401,-3.845
C3,-1.362,1.488,0.304,-3.068,-0.420,-0.229
C4,-2.155,2.430,-0.851,-1.277,-5.348,5.257
C5,-1.227,2.634,-1.839,1.176,5.404,-7.403
O6,-0.144,3.598,-1.577,-2.960,0.037,-0.945
O7,-0.906,0.200,-0.256,0.357,1.452,-0.742
C8,0.383,0.138,-0.660,0.348,3.797,1.617
O9,1.113,1.194,-0.472,-1.855,-4.639,-1.495
C10,0.644,-1.334,-1.052,10.462,8.404,0.586
C11,1.500,-1.834,0.073,-5.356,-7.919,-1.050
C12,2.791,-1.356,0.363,0.829,5.071,4.376
C13,0.445,-2.036,1.262,7.711,-11.615,-4.761
C14,1.676,-3.476,-0.487,10.482,6.982,0.892
H15,-2.990,1.173,3.336,2.830,0.490,-1.077
H16,-1.373,2.161,2.899,0.865,0.136,0.098
H17,-3.245,0.373,1.107,1.996,0.882,0.655
H18,-0.584,2.136,0.668,0.554,-0.499,0.366
H19,-2.590,3.302,-0.440,-0.023,0.834,0.727
H20,-2.981,1.735,-1.111,0.405,0.588,-0.491
H21,-1.803,3.360,-2.577,0.771,-1.737,0.563
H22,-0.888,1.818,-2.489,0.033,-0.109,0.735
H23,0.408,3.036,-1.135,3.190,-1.745,2.023
H24,-0.148,-1.668,-1.408,-7.125,-3.986,-2.183
H25,1.352,-1.125,-1.925,-0.740,-0.754,0.607
H26,2.585,-0.228,0.822,0.953,-2.199,-1.445
H27,3.534,-1.298,-0.369,0.671,0.105,-1.517
H28,3.271,-1.767,1.266,-0.489,-0.625,-0.419
H29,0.444,-1.292,1.709,-1.166,12.414,7.525
H30,-0.400,-2.486,0.996,-3.523,-1.271,-1.343
H31,1.006,-2.799,1.958,-1.135,1.223,-0.951
H32,2.389,-3.229,-1.507,-1.695,-1.087,2.672
H33,0.875,-3.800,-0.826,-7.338,-3.564,-2.310
H34,2.334,-3.951,0.266,-0.952,-0.371,-0.619

COC(=O)CC(=S)CO

Energy above the relaxed shape: 0.532 eV

atom,x (Å),y (Å),z (Å),Fx (eV/Å),Fy (eV/Å),Fz (eV/Å)
C1,0.342,-2.655,-1.380,-1.664,-1.328,2.746
O2,-0.108,-1.299,-1.519,0.015,-0.302,0.048
C3,0.204,-0.503,-0.501,0.046,0.043,0.117
O4,0.814,-0.879,0.476,-0.017,0.031,-0.030
C5,-0.287,0.909,-0.723,0.017,-0.001,-0.037
C6,-1.000,1.442,0.493,-0.030,0.014,0.002
S7,-2.595,1.726,0.492,0.026,-0.011,-0.003
C8,-0.164,1.690,1.735,-0.019,-0.006,0.021
O9,1.223,1.685,1.516,0.008,0.024,-0.001
H10,-0.229,-3.209,-0.349,1.787,1.671,-3.184
H11,0.047,-3.151,-2.298,-0.113,-0.058,0.135
H12,1.419,-2.682,-1.252,-0.053,-0.058,0.186
H13,0.601,1.522,-0.901,-0.014,-0.004,0.006
H14,-0.940,0.939,-1.588,-0.003,0.002,0.002
H15,-0.435,2.666,2.132,0.007,0.003,-0.001
H16,-0.458,0.943,2.478,0.003,0.000,-0.009
H17,1.470,0.766,1.362,0.004,-0.021,0.002